Calculated forces (hartree/bohr, ±0.00018) and positions (bohr), distorted molecules. Atoms in the order of the SMILES, hydrogens last

CP(C)CC[C@H](Cl)B(O)O:

Energy above the relaxed shape: 0.0124 hartree

atom  Fx (hartree/bohr)  Fy (hartree/bohr)  Fz (hartree/bohr)  x (bohr)  y (bohr)  z (bohr)
C1    -0.0323            -0.0135            0.0300             -4.581    0.352     -1.523
P2    -0.0099            -0.0129            0.0130             -3.303    2.061     1.197
C3    -0.0314            0.0064             -0.0123            -2.867    5.124     -0.204
C4    -0.0182            -0.0347            -0.0394            -0.056    0.938     1.101
C5    0.0108             0.0074             0.0306             0.219     -1.751    2.059
C6    -0.0019            0.0175             -0.0285            2.926     -2.798    1.942
Cl7   0.0023             0.0046             0.0052             5.057     -1.031    3.875
B8    -0.0150            -0.0136            0.0087             3.975     -2.826    -0.940
O9    0.0013             0.0053             0.0068             6.184     -1.822    -1.712
O10   -0.0109            0.0051             0.0381             2.455     -4.091    -2.604
H11   0.0041             0.0113             0.0005             -4.814    -1.694    -1.150
H12   0.0245             0.0047             -0.0337            -3.517    0.605     -3.146
H13   0.0016             -0.0001            0.0003             -6.486    1.069     -1.885
H14   0.0109             0.0121             0.0146             -1.917    6.370     1.039
H15   0.0149             -0.0064            0.0019             -4.768    5.966     -0.583
H16   0.0072             0.0005             -0.0134            -1.848    5.012     -1.946
H17   -0.0001            0.0019             0.0032             0.611     1.026     -0.872
H18   0.0305             0.0324             0.0292             1.024     2.144     2.157
H19   -0.0086            -0.0104            -0.0115            -0.966    -3.030    1.053
H20   0.0025             -0.0009            -0.0076            -0.422    -1.800    4.050
H21   -0.0008            -0.0156            0.0062             2.970     -4.667    2.684
H22   0.0037             0.0004             -0.0038            6.945     -1.003    -0.269
H23   0.0147             -0.0013            -0.0381            3.131     -4.108    -4.214

CC(=O)NCC(=O)NCC(F)F:

Energy above the relaxed shape: 0.0099 hartree

atom  Fx (hartree/bohr)  Fy (hartree/bohr)  Fz (hartree/bohr)  x (bohr)  y (bohr)  z (bohr)
C1    0.0042             0.0144             0.0107             4.437     3.984     -1.178
C2    0.0098             0.0224             0.0014             1.967     2.735     -1.829
O3    -0.0140            -0.0025            0.0026             -0.012    3.875     -1.512
N4    0.0652             -0.0218            0.0029             2.073     0.433     -2.857
C5    -0.0355            -0.0203            0.0064             -0.055    -0.951    -3.593
C6    0.0077             0.0070             0.0035             -1.416    -2.288    -1.341
O7    -0.0032            0.0079             -0.0031            -1.357    -4.582    -1.053
N8    0.0219             0.0154             -0.0405            -2.532    -0.665    0.341
C9    -0.0099            0.0175             0.0376             -3.659    -1.605    2.542
C10   -0.0090            -0.0105            -0.0151            -1.703    -2.266    4.552
F11   0.0025             0.0017             0.0039             -0.394    -0.169    5.186
F12   0.0069             0.0018             -0.0040            -2.930    -3.126    6.647
H13   -0.0020            -0.0154            0.0052             4.522     5.873     -2.099
H14   0.0030             -0.0001            0.0002             6.060     2.868     -1.742
H15   -0.0016            -0.0047            -0.0162            4.517     4.338     0.899
H16   -0.0318            0.0192             0.0044             3.836     -0.479    -2.977
H17   0.0005             0.0005             -0.0024            0.470     -2.443    -4.891
H18   -0.0067            0.0006             -0.0046            -1.352    0.361     -4.471
H19   -0.0058            -0.0138            0.0055             -2.173    1.229     0.033
H20   0.0067             -0.0103            -0.0082            -4.908    -0.148    3.406
H21   -0.0073            -0.0122            -0.0002            -4.740    -3.250    2.099
H22   -0.0015            0.0034             0.0101             -0.397    -3.703    3.810